**Bond dissociation enthalpies (computed, isolated molecules, 298.15 K, machine-learned potential, ±0.02 eV)**

**CC(=O)OC(C)C(=O)O**

bond: radicals formed, bond dissociation enthalpy (eV)
- C-O: CC([O])=O + C[CH]C(=O)O, 3.516
- C-C: CC(=O)O[CH]C(=O)O + methyl radical ([CH3]), 3.664
- C-C: C[CH]OC(C)=O + O=[C]O, 3.865
- C-H: C[C](OC(C)=O)C(=O)O + hydrogen atom ([H]), 4.026
- C-C: methyl radical ([CH3]) + CC(O[C]=O)C(=O)O, 4.166
- C-H: [CH2]C(=O)OC(C)C(=O)O + hydrogen atom ([H]), 4.283
- C-O: acetyl radical (C[C]=O) + CC([O])C(=O)O, 4.377
- C-H: [CH2]C(OC(C)=O)C(=O)O + hydrogen atom ([H]), 4.478
- C-O: CC(=O)OC(C)[C]=O + hydroxyl radical ([OH]), 4.737
- O-H: CC(=O)OC(C)C([O])=O + hydrogen atom ([H]), 4.809

**CC(B(O)O)C(=O)O**

- C-C: methyl radical ([CH3]) + O=C(O)[CH]B(O)O, 3.597
- C-H: C[C](B(O)O)C(=O)O + hydrogen atom ([H]), 3.792
- C-C: C[CH]B(O)O + O=[C]O, 3.871
- C-B: C[CH]C(=O)O + O[B]O, 4.262
- C-H: [CH2]C(B(O)O)C(=O)O + hydrogen atom ([H]), 4.377
- C-O: CC([C]=O)B(O)O + hydroxyl radical ([OH]), 4.763
- O-H: CC(B(O)O)C([O])=O + hydrogen atom ([H]), 4.773
- O-H: CC(B([O])O)C(=O)O + hydrogen atom ([H]), 5.057
- B-O: CC([B]O)C(=O)O + hydroxyl radical ([OH]), 6.521

**CC(C#N)C(=O)O**

- C-C: C[CH]C#N + O=[C]O, 3.458
- C-C: methyl radical ([CH3]) + N#C[CH]C(=O)O, 3.484
- C-H: C[C](C#N)C(=O)O + hydrogen atom ([H]), 3.747
- C-H: [CH2]C(C#N)C(=O)O + hydrogen atom ([H]), 4.500
- C-C: C[CH]C(=O)O + [C]#N, 4.707
- C-O: CC([C]=O)C#N + hydroxyl radical ([OH]), 4.757
- O-H: CC(C#N)C([O])=O + hydrogen atom ([H]), 4.824

**CC(C(=O)O)C(=O)O**

- C-C: C[CH]C(=O)O + O=[C]O, 3.538
- C-C: methyl radical ([CH3]) + O=C(O)[CH]C(=O)O, 3.553
- C-H: C[C](C(=O)O)C(=O)O + hydrogen atom ([H]), 3.784
- C-H: [CH2]C(C(=O)O)C(=O)O + hydrogen atom ([H]), 4.437
- C-O: CC([C]=O)C(=O)O + hydroxyl radical ([OH]), 4.719
- O-H: CC(C([O])=O)C(=O)O + hydrogen atom ([H]), 4.773

**CC(C(=O)O)C(C)(C)C**

- C-C: C[CH]C(=O)O + tert-butyl radical (C[C](C)C), 3.355
- C-C: methyl radical ([CH3]) + CC(C)(C)[CH]C(=O)O, 3.568
- C-C: C[C](C)C(C)C(=O)O + methyl radical ([CH3]), 3.719
- C-C: C[CH]C(C)(C)C + O=[C]O, 3.925
- C-H: C[C](C(=O)O)C(C)(C)C + hydrogen atom ([H]), 3.988
- C-H: [CH2]C(C(=O)O)C(C)(C)C + hydrogen atom ([H]), 4.392
- C-H: [CH2]C(C)(C)C(C)C(=O)O + hydrogen atom ([H]), 4.422
- C-O: CC([C]=O)C(C)(C)C + hydroxyl radical ([OH]), 4.695
- O-H: CC(C([O])=O)C(C)(C)C + hydrogen atom ([H]), 4.715

**CC(C(=O)O)C(F)(F)F**

- C-C: C[CH]C(F)(F)F + O=[C]O, 3.838
- C-C: C[CH]C(=O)O + F[C](F)F, 3.862
- C-C: methyl radical ([CH3]) + O=C(O)[CH]C(F)(F)F, 3.880
- C-H: C[C](C(=O)O)C(F)(F)F + hydrogen atom ([H]), 4.155
- C-H: [CH2]C(C(=O)O)C(F)(F)F + hydrogen atom ([H]), 4.481
- C-O: CC([C]=O)C(F)(F)F + hydroxyl radical ([OH]), 4.701
- O-H: CC(C([O])=O)C(F)(F)F + hydrogen atom ([H]), 4.800
- C-F: CC([C](F)F)C(=O)O + fluorine atom ([F]), 5.482

**CC(C(=O)O)C1CCC1**

- C-C: methyl radical ([CH3]) + O=C(O)[CH]C1CCC1, 3.574
- C-C: C[CH]C(=O)O + [CH]1CCC1, 3.609
- C-H: C[C](C(=O)O)C1CCC1 + hydrogen atom ([H]), 3.918
- C-C: C[CH]C1CCC1 + O=[C]O, 3.950
- C-H: CC([C]1CCC1)C(=O)O + hydrogen atom ([H]), 4.266
- C-H: CC(C(=O)O)C1C[CH]C1 + hydrogen atom ([H]), 4.338
- C-H: CC(C(=O)O)C1[CH]CC1 + hydrogen atom ([H]), 4.371
- C-H: [CH2]C(C(=O)O)C1CCC1 + hydrogen atom ([H]), 4.434
- C-O: CC([C]=O)C1CCC1 + hydroxyl radical ([OH]), 4.728
- O-H: CC(C([O])=O)C1CCC1 + hydrogen atom ([H]), 4.732

**CC(C(=O)O)C1CO1**

- C-C: methyl radical ([CH3]) + O=C(O)[CH]C1CO1, 3.553
- C-C: C[CH]C(=O)O + [CH]1CO1, 3.808
- C-C: C[CH]C1CO1 + O=[C]O, 3.817
- C-H: C[C](C(=O)O)C1CO1 + hydrogen atom ([H]), 3.848
- C-H: CC([C]1CO1)C(=O)O + hydrogen atom ([H]), 4.462
- C-H: [CH2]C(C(=O)O)C1CO1 + hydrogen atom ([H]), 4.462
- C-H: CC(C(=O)O)C1[CH]O1 + hydrogen atom ([H]), 4.509
- C-O: CC([C]=O)C1CO1 + hydroxyl radical ([OH]), 4.740
- O-H: CC(C([O])=O)C1CO1 + hydrogen atom ([H]), 4.758